Calculated positions (Å), displacements from the relaxed shape (Å), forces (eV/Å, ±0.009) and work on the way back, half of force times distance (eV), distorted molecules. Atoms in the order of the SMILES, hydrogens last

**C(=C/[C@H]1C[C@@H]1C1CC1)/Oc1ccccc1**

31
positions, displacements, forces, work
C -1.639 -0.568 0.055 0.003 -0.006 -0.024 -0.652 0.088 0.361 0.006
C -1.483 0.546 -0.644 -0.019 0.008 0.008 0.623 0.213 -0.293 0.006
C -0.208 1.286 -0.777 -0.015 0.025 0.010 -0.221 -0.123 -0.303 0.001
C 0.140 1.927 -2.116 0.003 -0.020 -0.022 0.187 0.857 2.396 0.035
C -0.226 2.790 -0.848 -0.035 0.021 0.039 2.405 -1.098 -0.881 0.071
C 0.857 3.577 -0.132 0.014 0.010 0.036 0.015 -0.417 -2.759 0.052
C 1.634 4.619 -0.907 -0.028 0.028 -0.003 0.307 -0.930 0.061 0.017
C 2.337 3.383 -0.427 0.027 0.048 -0.040 -0.321 -0.105 2.117 0.049
O -0.632 -1.038 0.839 -0.007 0.038 -0.005 0.110 -2.133 0.202 0.041
C -0.628 -2.455 1.009 -0.023 -0.023 -0.028 1.021 1.475 1.532 0.050
C 0.093 -2.880 2.200 0.012 0.003 0.038 -0.866 0.503 -2.074 0.044
C 0.192 -4.240 2.381 0.025 0.003 -0.030 -0.240 0.200 1.163 0.020
C -0.477 -5.158 1.555 -0.047 0.001 0.008 1.670 -0.831 1.602 0.033
C -1.115 -4.712 0.472 -0.009 -0.014 0.047 -1.810 0.341 -3.181 0.069
C -1.220 -3.348 0.133 -0.027 -0.014 -0.024 1.441 -0.131 2.452 0.048
H -2.608 -1.059 0.178 -0.015 0.012 0.016 0.326 0.041 -0.156 0.003
H -2.337 0.913 -1.171 -0.005 -0.015 -0.002 -0.418 0.237 -0.229 0.001
H 0.633 0.845 -0.258 -0.013 0.010 -0.004 -0.066 0.081 0.067 -0.001
H 1.174 1.884 -2.427 0.013 -0.015 0.008 -0.117 0.054 -0.043 0.001
H -0.597 1.914 -2.861 0.006 0.019 0.017 -0.726 -0.123 -0.917 0.011
H -1.172 3.251 -0.882 0.002 0.026 0.017 -0.998 0.441 -0.054 -0.004
H 0.579 3.836 0.828 0.009 0.008 -0.019 -0.231 0.489 1.904 0.017
H 1.512 4.651 -1.972 0.006 -0.007 0.000 -0.306 0.147 -0.231 0.001
H 1.897 5.530 -0.435 0.009 0.006 -0.023 0.069 0.699 0.293 0.001
H 2.589 2.602 -1.106 -0.024 0.009 0.005 0.234 -0.230 -0.471 0.005
H 2.967 3.409 0.496 0.006 -0.007 0.026 -0.438 0.183 -1.145 0.017
H 0.560 -2.125 2.843 0.030 0.032 0.019 -0.281 -0.469 -0.330 0.015
H 0.685 -4.581 3.284 -0.012 0.010 -0.003 0.135 -0.181 -0.181 0.001
H -0.339 -6.220 1.769 0.027 -0.001 0.022 -0.299 0.336 -0.164 0.006
H -1.577 -5.378 -0.279 -0.014 0.022 -0.021 0.319 0.051 0.752 0.010
H -1.656 -2.994 -0.737 0.036 -0.012 -0.003 -0.871 0.337 -1.490 0.015

Sum of the work: 0.643 eV. Energy above the relaxed shape: 0.646 eV

**COC(=O)C(CO)CO**

19
positions, displacements, forces, work
C -0.516 2.363 -1.793 0.000 0.051 -0.029 -0.175 -6.601 -1.197 0.151
O 0.075 1.602 -0.608 -0.029 -0.079 0.027 -0.095 5.985 -0.521 0.242
C 0.167 0.361 -0.660 0.015 0.011 0.038 -0.406 -2.959 -0.433 0.028
O -0.254 -0.276 -1.594 -0.021 0.011 0.058 -0.211 -1.117 -1.113 0.036
C 0.757 -0.274 0.579 0.027 -0.019 0.020 -0.687 4.415 -0.542 0.057
C -0.195 0.034 1.731 0.008 0.009 -0.011 0.457 -1.189 0.526 0.006
O -1.518 -0.385 1.582 0.012 -0.006 0.095 -0.584 -1.669 -1.355 0.063
C 0.980 -1.634 0.332 0.002 0.111 -0.027 1.720 -7.085 1.237 0.408
O -0.216 -2.473 0.109 0.005 -0.009 0.002 -0.466 1.937 -2.455 0.012
H -1.555 1.951 -1.872 -0.001 -0.046 -0.031 0.832 0.907 0.058 0.022
H -0.405 3.338 -1.619 0.045 -0.038 -0.047 0.280 3.545 1.055 0.086
H 0.016 2.037 -2.754 0.007 -0.013 -0.076 -0.567 0.456 1.564 0.064
H 1.701 0.299 0.734 0.017 0.060 -0.029 -0.455 -0.641 0.273 0.027
H -0.263 1.077 1.886 -0.029 -0.016 -0.057 0.274 1.095 0.292 0.021
H 0.245 -0.469 2.589 0.041 0.010 -0.037 0.131 0.161 0.457 0.005
H -1.515 -1.285 1.139 -0.032 0.010 -0.047 0.178 1.386 0.827 0.015
H 1.442 -2.174 1.290 0.040 -0.010 0.019 -0.836 1.292 -1.779 0.040
H 1.691 -1.918 -0.479 -0.001 -0.016 -0.026 -0.425 0.817 0.435 0.012
H -0.560 -2.166 -0.829 -0.032 -0.015 -0.077 1.037 -0.736 2.671 0.114

Sum of the work: 1.410 eV. Energy above the relaxed shape: 1.381 eV

**CSCCCCC(=O)O**

21
positions, displacements, forces, work
C 1.957 -1.364 2.423 0.042 0.022 0.091 -10.293 -5.348 1.266 0.217
S 0.612 -0.573 3.168 0.017 -0.123 0.046 -1.875 2.546 -0.453 0.183
C 0.296 0.715 1.691 0.067 -0.017 -0.117 -4.645 1.012 4.075 0.403
C -0.470 0.105 0.494 -0.032 -0.023 -0.089 0.214 4.048 1.790 0.130
C -0.822 1.257 -0.574 -0.074 0.070 -0.106 1.516 -5.650 0.653 0.288
C -1.343 0.403 -1.799 0.038 -0.200 -0.079 -8.242 15.289 7.395 1.978
C -0.468 -0.174 -2.452 -0.047 0.047 0.081 14.361 -9.940 -8.642 0.921
O 0.822 -0.419 -2.373 0.051 -0.138 0.005 -4.333 2.499 1.236 0.280
O -1.005 -0.868 -3.440 0.053 0.032 0.071 0.971 -2.622 -3.850 0.153
H 1.555 -1.828 1.569 -0.003 0.103 0.107 -0.476 -0.949 -1.296 0.117
H 2.228 -2.113 2.991 -0.050 -0.013 -0.077 1.868 -3.453 3.101 0.144
H 2.579 -0.846 2.097 -0.153 -0.120 0.051 10.267 8.475 -4.193 1.401
H -0.429 1.681 2.202 -0.006 0.205 -0.067 1.609 -2.961 -1.084 0.272
H 1.192 1.244 1.776 0.037 0.004 0.246 1.800 0.359 -1.501 0.151
H 0.085 -0.689 0.297 -0.131 -0.061 0.151 3.689 -2.818 -2.925 0.377
H -1.213 -0.596 0.824 0.145 -0.222 -0.065 -1.996 1.073 0.786 0.289
H -1.372 1.901 0.009 0.055 -0.029 0.054 -2.439 1.360 0.358 0.077
H 0.060 1.781 -0.769 -0.110 0.072 -0.026 1.528 0.492 -0.741 0.057
H -2.224 0.065 -1.474 0.020 0.084 0.008 -2.946 -2.781 0.758 0.143
H -1.971 1.395 -2.451 -0.223 0.005 -0.068 2.076 -2.807 0.799 0.266
H -0.223 -1.391 -3.987 0.150 -0.013 0.009 -2.650 2.175 2.466 0.202

Sum of the work: 8.047 eV. Energy above the relaxed shape: 7.933 eV